A relaxed molecule: calculated positions (Å); atoms in the order of the SMILES, hydrogens last

# COC[C@H](F)CBr

Angles: C1–O2–C3 112°, O2–C3–C4 109°, C3–C4–F5 109°, C3–C4–C6 114°, F5–C4–C6 106°, C4–C6–Br7 110°

C4 [C@H]: H13, F5, C6 anticlockwise seen from C3

Positions:
C1 0.476 -0.471 -2.220
O2 0.212 -0.622 -0.844
C3 0.475 0.561 -0.135
C4 0.244 0.315 1.335
F5 1.248 -0.517 1.819
C6 -1.063 -0.376 1.652
Br7 -2.553 0.800 1.257
H8 1.528 -0.230 -2.394
H9 -0.143 0.321 -2.655
H10 0.239 -1.415 -2.700
H11 -0.182 1.371 -0.471
H12 1.515 0.877 -0.274
H13 0.317 1.261 1.874
H14 -1.190 -1.266 1.047
H15 -1.122 -0.608 2.708